## Bonds broken and formed (computed, isolated molecules, 298.15 K, bond dissociation enthalpies in kJ/mol, ±2 kJ/mol)

C=CNC(C=C)C1CC1 + chlorine, ClCl -> C=CNC(C=C)C1(Cl)CC1 + hydrogen chloride, Cl; broken C-H in C=CNC(C=C)C1CC1 445, Cl-Cl in chlorine, ClCl 242; formed C-Cl in C=CNC(C=C)C1(Cl)CC1 381, H-Cl in hydrogen chloride, Cl 431; ΔH 687 - 812 = -125 kJ/mol